Bond strengths, calculated (gas phase, 298.15 K, machine-learned potential, ±2 kJ/mol)

O=c1ccn([N+](=O)[O-])cc1

| bond | radicals formed | bond dissociation enthalpy (kJ/mol) |
| --- | --- | --- |
| C-H | O=c1[c]cn([N+](=O)[O-])cc1 + [H] | 487 |
| C-H | O=c1c[c]n([N+](=O)[O-])cc1 + [H] | 477 |
| N-N | O=C1C=C[N]C=C1 + O=[N+][O-] | 126 |

O=C(O)c1cccc(S(=O)(=O)NCO)c1

| bond | radicals formed | bond dissociation enthalpy (kJ/mol) |
| --- | --- | --- |
| C-O | O=[C]c1cccc(S(=O)(=O)NCO)c1 + [OH] | 461 |
| C-C | O=[C]O + O=S(=O)(NCO)c1c[c]ccc1 | 445 |
| C-S | O=C(O)c1c[c]ccc1 + O=[S](=O)NCO | 362 |
| N-S | O=C(O)c1cccc([S](=O)=O)c1 + [NH]CO | 318 |
| C-N | [NH]S(=O)(=O)c1cccc(C(=O)O)c1 + [CH2]O | 386 |
| C-O | [CH2]NS(=O)(=O)c1cccc(C(=O)O)c1 + [OH] | 398 |
| O-H | [O]C(=O)c1cccc(S(=O)(=O)NCO)c1 + [H] | 463 |
| C-H | O=C(O)c1[c]ccc(S(=O)(=O)NCO)c1 + [H] | 483 |
| C-H | O=C(O)c1c[c]cc(S(=O)(=O)NCO)c1 + [H] | 476 |
| C-H | O=C(O)c1cc[c]c(S(=O)(=O)NCO)c1 + [H] | 480 |
| N-H | O=C(O)c1cccc(S(=O)(=O)[N]CO)c1 + [H] | 447 |
| C-H | O=C(O)c1cccc(S(=O)(=O)N[CH]O)c1 + [H] | 398 |
| O-H | [O]CNS(=O)(=O)c1cccc(C(=O)O)c1 + [H] | 451 |
| C-H | O=C(O)c1[c]c(S(=O)(=O)NCO)ccc1 + [H] | 483 |